**Conformers (computed, gas phase, atoms numbered as in the SMILES, hydrogens last, machine-learned potential, ±0.004 eV)**

**CC(C)(C)CC[C@H]1CC[C@@]1(N)N(N)C(F)(F)F**

conformer: shape | relative energy (eV)
1: C1-C2-C5-C6 -60°; C2-C5-C6-C7 -179°; C5-C6-C7-C8 66°; C9-C10-N11-H36 70°; C9-C10-N12-N13 178° | 0.000
2: C1-C2-C5-C6 67°; C2-C5-C6-C7 98°; C5-C6-C7-C8 76°; C9-C10-N11-H36 -168°; C9-C10-N12-N13 -51° | 0.010
3: C1-C2-C5-C6 -62°; C2-C5-C6-C7 178°; C5-C6-C7-C8 -46°; C9-C10-N11-H36 -33°; C9-C10-N12-N13 -50° | 0.021
4: C1-C2-C5-C6 -82°; C2-C5-C6-C7 64°; C5-C6-C7-C8 67°; C9-C10-N11-H36 71°; C9-C10-N12-N13 -51° | 0.041
5: C1-C2-C5-C6 -56°; C2-C5-C6-C7 -163°; C5-C6-C7-C8 179°; C9-C10-N11-H36 -69°; C9-C10-N12-N13 -41° | 0.106

**CC(C)(C)CC[C@H]1CCN[C@H](CCO)[C@H](C(=O)O)C1**

1: C1-C2-C5-C6 -176°; C2-C5-C6-C7 -174°; C5-C6-C7-C8 -70°; N10-C11-C12-C13 65°; C11-C12-C13-O14 -68°; hydrogen bond O14-H···N10 1.95 Å | 0.000
2: C1-C2-C5-C6 61°; C2-C5-C6-C7 -172°; C5-C6-C7-C8 172°; N10-C11-C12-C13 66°; C11-C12-C13-O14 -67°; hydrogen bond O14-H···N10 1.99 Å | 0.048
3: C1-C2-C5-C6 177°; C2-C5-C6-C7 174°; C5-C6-C7-C8 160°; N10-C11-C12-C13 71°; C11-C12-C13-O14 65° | 0.086
4: C1-C2-C5-C6 62°; C2-C5-C6-C7 -172°; C5-C6-C7-C8 176°; N10-C11-C12-C13 178°; C11-C12-C13-O14 -52° | 0.132
5: C1-C2-C5-C6 -82°; C2-C5-C6-C7 62°; C5-C6-C7-C8 60°; N10-C11-C12-C13 66°; C11-C12-C13-O14 64°; hydrogen bond N10-H···O17 2.12 Å | 0.152

**CC(C)(C)CC[C@H]1CCN[C@H](CCO)[C@@H](C(=O)O)C1**

1: C1-C2-C5-C6 -65°; C2-C5-C6-C7 171°; C5-C6-C7-C8 57°; N10-C11-C12-C13 63°; C11-C12-C13-O14 -68°; hydrogen bond O14-H···N10 1.97 Å | 0.000
2: C1-C2-C5-C6 -178°; C2-C5-C6-C7 -174°; C5-C6-C7-C8 165°; N10-C11-C12-C13 65°; C11-C12-C13-O14 64° | 0.117
3: C1-C2-C5-C6 -177°; C2-C5-C6-C7 -174°; C5-C6-C7-C8 166°; N10-C11-C12-C13 -179°; C11-C12-C13-O14 84°; hydrogen bond O14-H···O17 1.92 Å | 0.143
4: C1-C2-C5-C6 177°; C2-C5-C6-C7 173°; C5-C6-C7-C8 -62°; N10-C11-C12-C13 170°; C11-C12-C13-O14 -53°; hydrogen bond O14-H···O17 2.03 Å | 0.190
5: C1-C2-C5-C6 56°; C2-C5-C6-C7 170°; C5-C6-C7-C8 58°; N10-C11-C12-C13 68°; C11-C12-C13-O14 -178° | 0.198

**CC(C)(C)CC[C@H]1CCN[C@@H](CCO)[C@H](C(=O)O)C1**

1: C1-C2-C5-C6 -179°; C2-C5-C6-C7 -179°; C5-C6-C7-C8 166°; N10-C11-C12-C13 -64°; C11-C12-C13-O14 74°; hydrogen bond N10-H···O14 2.10 Å | 0.000
2: C1-C2-C5-C6 -58°; C2-C5-C6-C7 -174°; C5-C6-C7-C8 172°; N10-C11-C12-C13 -62°; C11-C12-C13-O14 69°; hydrogen bond O14-H···N10 1.97 Å | 0.044
3: C1-C2-C5-C6 65°; C2-C5-C6-C7 -173°; C5-C6-C7-C8 -61°; N10-C11-C12-C13 -75°; C11-C12-C13-O14 69°; hydrogen bond N10-H···O14 2.12 Å | 0.073
4: C1-C2-C5-C6 60°; C2-C5-C6-C7 180°; C5-C6-C7-C8 165°; N10-C11-C12-C13 71°; C11-C12-C13-O14 -50° | 0.113
5: C1-C2-C5-C6 60°; C2-C5-C6-C7 177°; C5-C6-C7-C8 71°; N10-C11-C12-C13 -64°; C11-C12-C13-O14 68°; hydrogen bond O14-H···N10 1.96 Å | 0.127